Bond strengths (computed, gas phase, 298.15 K, ±0.02 eV)

Oc1cocc1C(F)(F)F:

bond	radicals formed	bond dissociation enthalpy (eV)
O-H	[O]c1cocc1C(F)(F)F + hydrogen atom ([H])	3.591
C-O	hydroxyl radical ([OH]) + FC(F)(F)c1[c]coc1	4.922
C-C	Oc1[c]coc1 + F[C](F)F	5.068
C-F	Oc1cocc1[C](F)F + fluorine atom ([F])	5.203
C-H	Oc1co[c]c1C(F)(F)F + hydrogen atom ([H])	5.219
C-H	Oc1[c]occ1C(F)(F)F + hydrogen atom ([H])	5.281

COC(=O)C1CCCC1S:

bond	radicals formed	bond dissociation enthalpy (eV)
C-S	COC(=O)C1[CH]CCC1 + sulfanyl radical ([SH])	3.117
C-H	COC(=O)[C]1CCCC1S + hydrogen atom ([H])	3.785
S-H	COC(=O)C1CCCC1[S] + hydrogen atom ([H])	3.798
C-O	methyl radical ([CH3]) + [O]C(=O)C1CCCC1S	3.803
C-C	CO[C]=O + SC1[CH]CCC1	3.903
C-H	COC(=O)C1CCC[C]1S + hydrogen atom ([H])	3.915
C-H	COC(=O)C1CC[CH]C1S + hydrogen atom ([H])	4.167
C-H	COC(=O)C1C[CH]CC1S + hydrogen atom ([H])	4.199
C-H	COC(=O)C1[CH]CCC1S + hydrogen atom ([H])	4.206
C-H	[CH2]OC(=O)C1CCCC1S + hydrogen atom ([H])	4.314
C-O	methoxy radical (C[O]) + O=[C]C1CCCC1S	4.357

O=C(COC(=O)c1cn[nH]c1)Oc1ncc(OC(F)(F)F)cn1:

bond	radicals formed	bond dissociation enthalpy (eV)
C-O	[O]c1cnc(OC(=O)COC(=O)c2cn[nH]c2)nc1 + F[C](F)F	3.556
C-O	[CH2]C(=O)Oc1ncc(OC(F)(F)F)cn1 + [O]C(=O)c1cn[nH]c1	3.629
C-O	O=[C]COC(=O)c1cn[nH]c1 + [O]c1ncc(OC(F)(F)F)cn1	3.651
C-C	O=[C]Oc1ncc(OC(F)(F)F)cn1 + [CH2]OC(=O)c1cn[nH]c1	3.888
C-H	O=C([CH]OC(=O)c1cn[nH]c1)Oc1ncc(OC(F)(F)F)cn1 + hydrogen atom ([H])	3.999
C-O	[O]CC(=O)Oc1ncc(OC(F)(F)F)cn1 + O=[C]c1cn[nH]c1	4.401
C-O	[O]C(=O)COC(=O)c1cn[nH]c1 + FC(F)(F)Oc1cn[c]nc1	4.456
C-H	O=C(COC(=O)c1cn[nH]c1)Oc1n[c]c(OC(F)(F)F)cn1 + hydrogen atom ([H])	4.705
C-O	O=C(COC(=O)c1cn[nH]c1)Oc1nc[c]cn1 + [O]C(F)(F)F	4.737
N-H	O=C(COC(=O)C1=C[N]N=C1)Oc1ncc(OC(F)(F)F)cn1 + hydrogen atom ([H])	4.870
C-C	O=[C]OCC(=O)Oc1ncc(OC(F)(F)F)cn1 + [c]1cn[nH]c1	5.115
C-H	O=C(COC(=O)c1[c]n[nH]c1)Oc1ncc(OC(F)(F)F)cn1 + hydrogen atom ([H])	5.165
C-H	O=C(COC(=O)c1[c][nH]nc1)Oc1ncc(OC(F)(F)F)cn1 + hydrogen atom ([H])	5.240
C-F	O=C(COC(=O)c1cn[nH]c1)Oc1ncc(O[C](F)F)cn1 + fluorine atom ([F])	5.525

NC(=O)CNS(=O)(=O)c1cccc([N+](=O)[O-])c1:

bond	radicals formed	bond dissociation enthalpy (eV)
C-N	NC(=O)CNS(=O)(=O)c1c[c]ccc1 + O=[N+][O-]	3.171
N-S	[NH]CC(N)=O + O=[N+]([O-])c1cccc([S](=O)=O)c1	3.256
C-C	N[C]=O + [CH2]NS(=O)(=O)c1cccc([N+](=O)[O-])c1	3.672
C-S	NC(=O)CN[S](=O)=O + O=[N+]([O-])c1c[c]ccc1	3.704
C-H	NC(=O)[CH]NS(=O)(=O)c1cccc([N+](=O)[O-])c1 + hydrogen atom ([H])	3.796
C-N	[CH2]C(N)=O + [NH]S(=O)(=O)c1cccc([N+](=O)[O-])c1	3.849
C-N	amino radical ([NH2]) + O=[C]CNS(=O)(=O)c1cccc([N+](=O)[O-])c1	4.424
N-H	NC(=O)C[N]S(=O)(=O)c1cccc([N+](=O)[O-])c1 + hydrogen atom ([H])	4.505
N-H	[NH]C(=O)CNS(=O)(=O)c1cccc([N+](=O)[O-])c1 + hydrogen atom ([H])	4.935
C-H	NC(=O)CNS(=O)(=O)c1c[c]cc([N+](=O)[O-])c1 + hydrogen atom ([H])	4.945
C-H	NC(=O)CNS(=O)(=O)c1[c]ccc([N+](=O)[O-])c1 + hydrogen atom ([H])	5.010
C-H	NC(=O)CNS(=O)(=O)c1[c]c([N+](=O)[O-])ccc1 + hydrogen atom ([H])	5.025
C-H	NC(=O)CNS(=O)(=O)c1cc[c]c([N+](=O)[O-])c1 + hydrogen atom ([H])	5.030